**Electron affinities of radicals, calculated (isolated molecules, 298.15 K, ±2 kJ/mol)**

radical	anion	electron affinity (kJ/mol)
CN(C)C[N]c1cccc(C2CC2)c1	CN(C)C[N-]c1cccc(C2CC2)c1	169
CN(C)C[N]c1cccc(Cc2ccccc2)c1	CN(C)C[N-]c1cccc(Cc2ccccc2)c1	182
CN(C)C[N]c1cccc(C=O)c1	CN(C)C[N-]c1cccc(C=O)c1	212